Vibrations, computed (gas phase, harmonic):

CSCN(C=O)CN(C)C, C6H14N2OS:

Harmonic vibrations (cm^-1): 44, 54, 69, 80, 124, 167, 180, 241, 253, 262, 295, 330, 354, 382, 423, 460, 511, 710, 717, 762, 872, 886, 918, 977, 1017, 1033, 1042, 1058, 1072, 1124, 1182, 1194, 1235, 1295, 1315, 1317, 1337, 1364, 1423, 1429, 1442, 1454, 1466, 1474, 1476, 1486, 1495, 1498, 1510, 1511, 1520, 1746, 2944, 2947, 2952, 2988, 3051, 3071, 3082, 3082, 3089, 3131, 3135, 3144, 3151, 3153
Zero-point energy: 541 kJ/mol
Entropy at 298.15 K (vibrations below 60 cm^-1 counted as 60): 464.9 J/(mol K)
Rotational constants (GHz): 1.619, 0.726, 0.556

CSCN(C=O)COC(C)=O, C6H11NO3S:

Harmonic vibrations (cm^-1): 34, 55, 81, 87, 101, 110, 150, 189, 216, 232, 289, 313, 373, 423, 434, 530, 588, 657, 698, 714, 764, 852, 875, 916, 978, 996, 1022, 1029, 1053, 1069, 1085, 1199, 1257, 1302, 1322, 1345, 1368, 1401, 1429, 1438, 1447, 1460, 1473, 1480, 1485, 1487, 1506, 1758, 1807, 2993, 3054, 3064, 3082, 3099, 3145, 3149, 3150, 3154, 3162, 3183
Zero-point energy: 461 kJ/mol
Entropy at 298.15 K (vibrations below 60 cm^-1 counted as 60): 474.2 J/(mol K)
Rotational constants (GHz): 1.337, 0.742, 0.581

CSCN(C=O)C[N+](=O)[O-], C4H8N2O3S:

Harmonic vibrations (cm^-1): 42, 49, 52, 69, 132, 166, 184, 252, 304, 331, 369, 424, 515, 570, 678, 715, 722, 771, 890, 901, 947, 978, 1014, 1024, 1042, 1204, 1246, 1318, 1333, 1358, 1363, 1402, 1430, 1449, 1462, 1476, 1485, 1491, 1631, 1768, 3009, 3045, 3065, 3108, 3124, 3134, 3153, 3186
Zero-point energy: 355 kJ/mol
Entropy at 298.15 K (vibrations below 60 cm^-1 counted as 60): 445.8 J/(mol K)
Rotational constants (GHz): 1.647, 0.741, 0.594

CSCN(C=O)Cc1ccc(C#N)cc1, C11H12N2OS:

Harmonic vibrations (cm^-1): 19, 30, 40, 56, 74, 121, 132, 157, 181, 224, 237, 278, 329, 367, 395, 408, 411, 427, 525, 548, 578, 654, 672, 703, 717, 759, 764, 827, 861, 867, 889, 902, 977, 978, 986, 1001, 1014, 1026, 1042, 1127, 1188, 1199, 1214, 1219, 1239, 1301, 1321, 1325, 1351, 1360, 1388, 1422, 1443, 1465, 1471, 1479, 1488, 1491, 1547, 1614, 1660, 1742, 2281, 2990, 3043, 3050, 3066, 3109, 3130, 3132, 3151, 3179, 3186, 3209, 3210
Zero-point energy: 556 kJ/mol
Entropy at 298.15 K (vibrations below 60 cm^-1 counted as 60): 521.0 J/(mol K)
Rotational constants (GHz): 1.121, 0.254, 0.220

CSCN(C=O)Cc1ccc(N)cc1, C10H14N2OS:

Harmonic vibrations (cm^-1): 18, 32, 46, 54, 82, 147, 153, 181, 218, 248, 279, 320, 341, 345, 399, 412, 417, 433, 499, 575, 627, 651, 674, 714, 727, 762, 795, 831, 837, 863, 889, 892, 957, 977, 980, 983, 1014, 1025, 1035, 1094, 1143, 1191, 1199, 1214, 1242, 1300, 1308, 1320, 1348, 1358, 1360, 1386, 1425, 1462, 1470, 1477, 1478, 1488, 1492, 1560, 1634, 1657, 1675, 1742, 2979, 3042, 3050, 3062, 3110, 3130, 3130, 3150, 3163, 3168, 3180, 3184, 3570, 3674
Zero-point energy: 604 kJ/mol
Entropy at 298.15 K (vibrations below 60 cm^-1 counted as 60): 509.3 J/(mol K)
Rotational constants (GHz): 1.140, 0.318, 0.265

C[Si](C)(C)CN(C=O)CC(=O)O, C7H15NO3Si:

Harmonic vibrations (cm^-1): 37, 55, 78, 101, 117, 141, 156, 174, 181, 193, 216, 218, 232, 248, 291, 316, 358, 407, 450, 581, 604, 647, 675, 686, 704, 709, 721, 739, 778, 820, 875, 879, 880, 891, 902, 932, 1012, 1029, 1173, 1212, 1281, 1292, 1294, 1299, 1306, 1325, 1373, 1410, 1454, 1457, 1458, 1461, 1463, 1470, 1472, 1475, 1482, 1487, 1695, 1826, 3012, 3025, 3027, 3028, 3044, 3058, 3074, 3104, 3108, 3110, 3113, 3118, 3124, 3153, 3370
Zero-point energy: 578 kJ/mol
Entropy at 298.15 K (vibrations below 60 cm^-1 counted as 60): 514.1 J/(mol K)
Rotational constants (GHz): 1.145, 0.592, 0.482